Vibrations of C#CCCC(=N)C1CCC1, C9H13N, computed (isolated molecules, harmonic)

Harmonic vibrations (cm^-1): 46, 63, 87, 89, 155, 186, 260, 313, 337, 353, 478, 531, 571, 640, 646, 672, 763, 779, 794, 895, 916, 937, 942, 962, 971, 1000, 1045, 1056, 1084, 1118, 1143, 1198, 1206, 1246, 1251, 1261, 1267, 1276, 1284, 1316, 1332, 1382, 1443, 1471, 1483, 1484, 1492, 1518, 1696, 2173, 3033, 3041, 3056, 3061, 3067, 3072, 3073, 3114, 3120, 3124, 3139, 3443, 3464
Zero-point energy: 5.419 eV
Entropy at 298.15 K (vibrations below 60 cm^-1 counted as 60): 428.6 J/(mol K)
Rotational constants (GHz): 3.446, 0.574, 0.509